Computed bond lengths and angles (isolated molecules, atoms numbered as in the SMILES, hydrogens last)

C[C@H]1CC[C@H]2CCC[C@@]2(C(=O)Nc2nnon2)[C@@H]1N(C)N

bond: length (Å)
C1-C2: 1.526
C2-C3: 1.533
C3-C4: 1.520
C4-C5: 1.521
C5-C6: 1.536
C6-C7: 1.546
C7-C8: 1.540
C8-C9: 1.539
C9-C10: 1.533
C10=O11: 1.212
C10-N12: 1.377
N12-C13: 1.367
C13:N14: 1.386
N14:N15: 1.256
N15:O16: 1.371
O16:N17: 1.376
C9-C18: 1.553
C18-N19: 1.478
N19-C20: 1.453
N19-N21: 1.422
C18-C2: 1.539
C9-C5: 1.547
N17:C13: 1.304

angle: value (degrees)
C1-C2-C3: 107.8
C1-C2-C18: 112.8
C3-C2-C18: 109.3
C2-C3-C4: 113.6
C3-C4-C5: 112.2
C4-C5-C6: 116.7
C4-C5-C9: 112.6
C6-C5-C9: 104.6
C5-C6-C7: 105.5
C6-C7-C8: 105.9
C7-C8-C9: 105.0
C8-C9-C10: 109.2
C8-C9-C18: 109.6
C8-C9-C5: 100.9

C[C@H]1CC[C@@H]2CCC[C@]2(C(=O)Nc2nnon2)[C@@H]1N(C)N

bond: length (Å)
C1-C2: 1.526
C2-C3: 1.525
C3-C4: 1.515
C4-C5: 1.522
C5-C6: 1.542
C6-C7: 1.547
C7-C8: 1.533
C8-C9: 1.539
C9-C10: 1.540
C10=O11: 1.209
C10-N12: 1.385
N12-C13: 1.365
C13:N14: 1.385
N14:N15: 1.257
N15:O16: 1.371
O16:N17: 1.375
C9-C18: 1.557
C18-N19: 1.486
N19-C20: 1.459
N19-N21: 1.422
C18-C2: 1.535
C9-C5: 1.544
N17:C13: 1.303

angle: value (degrees)
C1-C2-C3: 109.5
C1-C2-C18: 112.3
C3-C2-C18: 110.2
C2-C3-C4: 111.0
C3-C4-C5: 111.4
C4-C5-C6: 111.2
C4-C5-C9: 112.2
C6-C5-C9: 104.2
C5-C6-C7: 106.2
C6-C7-C8: 105.7
C7-C8-C9: 103.2
C8-C9-C10: 108.6
C8-C9-C18: 115.2
C8-C9-C5: 102.1

C[C@H]1CC[C@@H]2CCC[C@@]2(C(=O)Nc2nnon2)[C@H]1N(C)N

bond: length (Å)
C1-C2: 1.540
C2-C3: 1.534
C3-C4: 1.539
C4-C5: 1.520
C5-C6: 1.526
C6-C7: 1.549
C7-C8: 1.543
C8-C9: 1.543
C9-C10: 1.529
C10=O11: 1.208
C10-N12: 1.391
N12-C13: 1.370
C13:N14: 1.383
N14:N15: 1.254
N15:O16: 1.390
O16:N17: 1.361
C9-C18: 1.568
C18-N19: 1.469
N19-C20: 1.457
N19-N21: 1.439
C18-C2: 1.545
C9-C5: 1.539
N17:C13: 1.302

angle: value (degrees)
C1-C2-C3: 112.4
C1-C2-C18: 116.5
C3-C2-C18: 107.8
C2-C3-C4: 112.9
C3-C4-C5: 110.3
C4-C5-C6: 118.8
C4-C5-C9: 115.7
C6-C5-C9: 104.2
C5-C6-C7: 103.8
C6-C7-C8: 106.1
C7-C8-C9: 103.5
C8-C9-C10: 108.9
C8-C9-C18: 119.0
C8-C9-C5: 99.0

C[C@H]1CC[C@H]2CCC[C@H]2CCN1

bond: length (Å)
C1-C2: 1.521
C2-C3: 1.524
C3-C4: 1.521
C4-C5: 1.526
C5-C6: 1.532
C6-C7: 1.521
C7-C8: 1.525
C8-C9: 1.549
C9-C10: 1.532
C10-C11: 1.524
C11-N12: 1.457
N12-C2: 1.467
C9-C5: 1.567

angle: value (degrees)
C1-C2-C3: 110.4
C1-C2-N12: 110.3
C3-C2-N12: 110.6
C2-C3-C4: 114.3
C3-C4-C5: 114.5
C4-C5-C6: 112.2
C4-C5-C9: 118.6
C6-C5-C9: 104.4
C5-C6-C7: 103.6
C6-C7-C8: 101.6
C7-C8-C9: 106.2
C8-C9-C10: 109.7
C8-C9-C5: 104.6
C10-C9-C5: 118.0

C[C@H]1CC[C@@H]2CCC[C@H]2CCN1

bond: length (Å)
C1-C2: 1.520
C2-C3: 1.528
C3-C4: 1.527
C4-C5: 1.530
C5-C6: 1.547
C6-C7: 1.529
C7-C8: 1.523
C8-C9: 1.532
C9-C10: 1.523
C10-C11: 1.527
C11-N12: 1.464
N12-C2: 1.463
C9-C5: 1.553

angle: value (degrees)
C1-C2-C3: 112.0
C1-C2-N12: 108.1
C3-C2-N12: 112.4
C2-C3-C4: 117.6
C3-C4-C5: 116.4
C4-C5-C6: 111.1
C4-C5-C9: 113.1
C6-C5-C9: 105.5
C5-C6-C7: 105.2
C6-C7-C8: 102.2
C7-C8-C9: 103.4
C8-C9-C10: 112.6
C8-C9-C5: 104.8
C10-C9-C5: 114.8

C[C@H]1CC[C@H]2CCCC[C@H]21

bond: length (Å)
C1-C2: 1.519
C2-C3: 1.541
C3-C4: 1.545
C4-C5: 1.540
C5-C6: 1.526
C6-C7: 1.526
C7-C8: 1.524
C8-C9: 1.525
C9-C10: 1.528
C10-C2: 1.535
C10-C5: 1.535

angle: value (degrees)
C1-C2-C3: 113.8
C1-C2-C10: 116.0
C3-C2-C10: 103.8
C2-C3-C4: 106.0
C3-C4-C5: 105.5
C4-C5-C6: 115.3
C4-C5-C10: 103.6
C6-C5-C10: 114.4
C5-C6-C7: 112.6
C6-C7-C8: 110.7
C7-C8-C9: 110.5
C8-C9-C10: 111.4
C9-C10-C2: 113.5
C9-C10-C5: 111.6